**Reaction energies, calculated (gas phase, 298.15 K, machine-learned potential, ±3 kJ/mol)**

reaction: ΔH (kJ/mol), ΔG (kJ/mol)
CS(=O)(=O)CC(=S)OCC1CC1 + methane (C) = CCS(C)(=O)=O + S=COCC1CC1: 26.2, 14.1
CS(=O)(=O)CC(=S)OCC1CC1 + methane (C) = CC(=S)OCC1CC1 + dimethyl sulfone (CS(C)(=O)=O): 3.4, -8.5